Proton affinities of COC[Si](C)(COC)c1cc(C)c(N(C)C)c(C)c1F (computed, isolated molecules, 298.15 K, from a machine-learned potential, ±3 kJ/mol)

ion formed	atom	proton affinity (kJ/mol)
COC[Si](C)(COC)c1cc(C)c([NH+](C)C)c(C)c1F	N	961.1
COC[Si](C)(C[OH+]C)c1cc(C)c(N(C)C)c(C)c1F	O	928.6